Conformers of O=C(C[SiH3])SCCCO (calculated, isolated molecules, atoms numbered as in the SMILES, hydrogens last, ±0.1 kcal/mol)

| conformer | shape | ΔE (kcal/mol) |
| --- | --- | --- |
| 1 | O1-C2-C3-Si4 2°; O1-C2-S5-C6 -1°; C2-S5-C6-C7 94°; S5-C6-C7-C8 -68°; C6-C7-C8-O9 -62°; hydrogen bond O9-H···O1 1.99 Å | 0.00 |
| 2 | O1-C2-C3-Si4 77°; O1-C2-S5-C6 -3°; C2-S5-C6-C7 -79°; S5-C6-C7-C8 -64°; C6-C7-C8-O9 -60° | 1.33 |
| 3 | O1-C2-C3-Si4 -75°; O1-C2-S5-C6 2°; C2-S5-C6-C7 72°; S5-C6-C7-C8 -150°; C6-C7-C8-O9 58°; hydrogen bond O9-H···O1 2.16 Å | 1.43 |
| 4 | O1-C2-C3-Si4 74°; O1-C2-S5-C6 -4°; C2-S5-C6-C7 -80°; S5-C6-C7-C8 178°; C6-C7-C8-O9 178° | 2.56 |
| 5 | O1-C2-C3-Si4 0°; O1-C2-S5-C6 -2°; C2-S5-C6-C7 -78°; S5-C6-C7-C8 179°; C6-C7-C8-O9 61° | 2.72 |